**Calculated isomers (isolated molecules, 298.15 K, ±0.6 kcal/mol)**

C7H6O4

isomer,ΔH relative to the lowest isomer listed (kcal/mol)
O=C(O)[C@H]1O[C@@H]1c1ccco1,8.2
C#C[C@H]1COC(=O)[C@@H]1C(=O)O,0.0

C13H19NSi

isomer,ΔH relative to the lowest isomer listed (kcal/mol)
C[Si](C)(C)[C@@H]1[C@H]2[C@H](c3ccc(N)cc3)[C@H]21,47.5
C[Si](C)(C)[C@H]1C[C@@H]1/C=C/c1ccncc1,32.7
Cc1ccc(C[C@H](C#N)[Si](C)(C)C)cc1,0.0